**Computed vibrations of CSC/N=C\c1ccc(Cl)cc1, C9H10ClNS (gas phase, harmonic)**

Frequencies (harmonic, cm-1): 38, 52, 71, 86, 138, 158, 167, 260, 286, 336, 359, 377, 419, 474, 552, 570, 639, 703, 716, 746, 771, 826, 853, 867, 918, 947, 978, 978, 984, 1002, 1035, 1048, 1120, 1125, 1200, 1216, 1252, 1298, 1305, 1331, 1357, 1405, 1438, 1472, 1494, 1494, 1528, 1612, 1642, 1684, 3036, 3052, 3095, 3099, 3143, 3160, 3180, 3191, 3213, 3214
Zero-point energy: 446.9 kJ/mol
Entropy at 298.15 K (vibrations below 60 cm^-1 counted as 60): 464.4 J/(mol K)
Rotational constants (GHz): 1.871, 0.292, 0.260